## Deprotonation enthalpies, computed (isolated molecules, 298.15 K, machine-learned potential, ±0.5 kcal/mol)

### C=C(C)C(CN)CC(=O)OC

ion formed	atom	deprotonation enthalpy (kcal/mol)
C=C(C)C([CH-]C(=O)OC)CN	C	362.8
C=C(C)C(C[NH-])CC(=O)OC	N	387.5

### C=COC(C=CCOC)C(N)=O

ion formed	atom	deprotonation enthalpy (kcal/mol)
C=CO[C-](C=CCOC)C(N)=O	C	352.1
C=COC(C=CCOC)C([NH-])=O	N	353.0

### CC12CNCCC1C2

ion formed	atom	deprotonation enthalpy (kcal/mol)
CC12C[N-]CCC1C2	N	389.1

### OOCc1ccc(Cl)cc1

ion formed	atom	deprotonation enthalpy (kcal/mol)
[O-]OCc1ccc(Cl)cc1	O	360.5

### O=[N+]([O-])CC=S

ion formed	atom	deprotonation enthalpy (kcal/mol)
O=[N+]([O-])[CH-]C=S	C	315.6

### O=CC1CCC1CO

ion formed	atom	deprotonation enthalpy (kcal/mol)
O=C[C-]1CCC1CO	C	352.4
O=CC1CCC1C[O-]	O	367.2

### BrC1CCCNC1

ion formed	atom	deprotonation enthalpy (kcal/mol)
BrC1CCC[N-]C1	N	384.7

### O=C1CC(c2ccc(Cl)cc2)N1

ion formed	atom	deprotonation enthalpy (kcal/mol)
O=C1CC(c2ccc(Cl)cc2)[N-]1	N	350.0
O=C1[CH-]C(c2ccc(Cl)cc2)N1	C	366.3

### CSc1ccc(CCO)[nH]1

ion formed	atom	deprotonation enthalpy (kcal/mol)
CSc1ccc(CCO)[n-]1	N	345.2

### c1ccc(CCC2CCCNC2)cc1

ion formed	atom	deprotonation enthalpy (kcal/mol)
c1ccc(CCC2CCC[N-]C2)cc1	N	388.3